Enthalpies of homolysis, calculated (isolated molecules, 298.15 K, machine-learned potential, ±2 kJ/mol)

O=CC(O)C(O)c1ccc(C(F)(F)F)cc1:

bond	radicals formed	enthalpy of homolysis (kJ/mol)
C-C	O=C[CH]O + O[CH]c1ccc(C(F)(F)F)cc1	237
C-H	O=C[C](O)C(O)c1ccc(C(F)(F)F)cc1 + [H] (hydrogen atom)	341
C-C	[CH]=O (formyl radical) + O[CH]C(O)c1ccc(C(F)(F)F)cc1	342
C-H	O=CC(O)[C](O)c1ccc(C(F)(F)F)cc1 + [H] (hydrogen atom)	345
C-O	O=CC(O)[CH]c1ccc(C(F)(F)F)cc1 + [OH] (hydroxyl radical)	366
C-O	O=C[CH]C(O)c1ccc(C(F)(F)F)cc1 + [OH] (hydroxyl radical)	377
C-H	O=[C]C(O)C(O)c1ccc(C(F)(F)F)cc1 + [H] (hydrogen atom)	387
C-C	O=CC(O)[CH]O + FC(F)(F)c1cc[c]cc1	415
O-H	[O]C(c1ccc(C(F)(F)F)cc1)C(O)C=O + [H] (hydrogen atom)	452
O-H	[O]C(C=O)C(O)c1ccc(C(F)(F)F)cc1 + [H] (hydrogen atom)	455
C-C	O=CC(O)C(O)c1cc[c]cc1 + F[C](F)F	462
C-H	O=CC(O)C(O)c1[c]cc(C(F)(F)F)cc1 + [H] (hydrogen atom)	472
C-H	O=CC(O)C(O)c1c[c]c(C(F)(F)F)cc1 + [H] (hydrogen atom)	479
C-F	O=CC(O)C(O)c1ccc([C](F)F)cc1 + [F] (fluorine atom)	498

O=CC(O)C(O)c1ccc(Cl)cc1:

bond	radicals formed	enthalpy of homolysis (kJ/mol)
C-C	O=C[CH]O + O[CH]c1ccc(Cl)cc1	239
C-H	O=C[C](O)C(O)c1ccc(Cl)cc1 + [H] (hydrogen atom)	340
C-C	[CH]=O (formyl radical) + O[CH]C(O)c1ccc(Cl)cc1	344
C-H	O=CC(O)[C](O)c1ccc(Cl)cc1 + [H] (hydrogen atom)	346
C-O	O=CC(O)[CH]c1ccc(Cl)cc1 + [OH] (hydroxyl radical)	359
C-O	O=C[CH]C(O)c1ccc(Cl)cc1 + [OH] (hydroxyl radical)	376
C-H	O=[C]C(O)C(O)c1ccc(Cl)cc1 + [H] (hydrogen atom)	387
C-Cl	O=CC(O)C(O)c1cc[c]cc1 + [Cl] (chlorine atom)	406
C-C	O=CC(O)[CH]O + Clc1cc[c]cc1	417
O-H	[O]C(c1ccc(Cl)cc1)C(O)C=O + [H] (hydrogen atom)	452
O-H	[O]C(C=O)C(O)c1ccc(Cl)cc1 + [H] (hydrogen atom)	461
C-H	O=CC(O)C(O)c1[c]cc(Cl)cc1 + [H] (hydrogen atom)	470
C-H	O=CC(O)C(O)c1c[c]c(Cl)cc1 + [H] (hydrogen atom)	480

O=CC(O)C(O)c1ccccc1:

bond	radicals formed	enthalpy of homolysis (kJ/mol)
C-C	O=C[CH]O + O[CH]c1ccccc1	242
C-H	O=C[C](O)C(O)c1ccccc1 + [H] (hydrogen atom)	341
C-C	[CH]=O (formyl radical) + O[CH]C(O)c1ccccc1	344
C-H	O=CC(O)[C](O)c1ccccc1 + [H] (hydrogen atom)	348
C-O	O=CC(O)[CH]c1ccccc1 + [OH] (hydroxyl radical)	360
C-O	O=C[CH]C(O)c1ccccc1 + [OH] (hydroxyl radical)	377
C-H	O=[C]C(O)C(O)c1ccccc1 + [H] (hydrogen atom)	388
C-C	O=CC(O)[CH]O + [c]1ccccc1 (phenyl radical)	415
O-H	[O]C(c1ccccc1)C(O)C=O + [H] (hydrogen atom)	452
O-H	[O]C(C=O)C(O)c1ccccc1 + [H] (hydrogen atom)	461
C-H	O=CC(O)C(O)c1[c]cccc1 + [H] (hydrogen atom)	469
C-H	O=CC(O)C(O)c1c[c]ccc1 + [H] (hydrogen atom)	472
C-H	O=CC(O)C(O)c1cc[c]cc1 + [H] (hydrogen atom)	473

C#CC(O)C(O)CC(C)C:

bond	radicals formed	enthalpy of homolysis (kJ/mol)
C-C	C#C[CH]O + CC(C)C[CH]O	309
C-O	C#C[CH]C(O)CC(C)C + [OH] (hydroxyl radical)	354
C-H	C#C[C](O)C(O)CC(C)C + [H] (hydrogen atom)	363
C-C	C#CC(O)[CH]O + [CH2]C(C)C	365
C-C	C#CC(O)C(O)C[CH]C + [CH3] (methyl radical)	370
C-C	C#CC(O)C([CH2])O + C[CH]C (isopropyl radical)	370
C-H	C#CC(O)[C](O)CC(C)C + [H] (hydrogen atom)	394
C-H	C#CC(O)C(O)C[C](C)C + [H] (hydrogen atom)	405
C-O	C#CC(O)[CH]CC(C)C + [OH] (hydroxyl radical)	410
C-H	C#CC(O)C(O)[CH]C(C)C + [H] (hydrogen atom)	418
C-H	C#CC(O)C(O)CC([CH2])C + [H] (hydrogen atom)	427
O-H	C#CC([O])C(O)CC(C)C + [H] (hydrogen atom)	448
O-H	C#CC(O)C([O])CC(C)C + [H] (hydrogen atom)	448
C-C	[C]#C + CC(C)CC(O)[CH]O	499
C-H	[C]#CC(O)C(O)CC(C)C + [H] (hydrogen atom)	555

C#CC(O)C(O)CC=C:

bond	radicals formed	enthalpy of homolysis (kJ/mol)
C-C	C#C[CH]O + C=CC[CH]O	305
C-C	C#CC(O)[CH]O + [CH2]C=C (allyl radical)	306
C-H	C#C[C](O)C(O)CC=C + [H] (hydrogen atom)	349
C-O	C#C[CH]C(O)CC=C + [OH] (hydroxyl radical)	352
C-H	C#CC(O)C(O)[CH]C=C + [H] (hydrogen atom)	368
C-H	C#CC(O)[C](O)CC=C + [H] (hydrogen atom)	400
C-O	C#CC(O)[CH]CC=C + [OH] (hydroxyl radical)	413
C-C	C#CC(O)C([CH2])O + [CH]=C (vinyl radical)	425
O-H	C#CC([O])C(O)CC=C + [H] (hydrogen atom)	445
O-H	C#CC(O)C([O])CC=C + [H] (hydrogen atom)	451
C-H	C#CC(O)C(O)C[C]=C + [H] (hydrogen atom)	452
C-H	[CH]=CCC(O)C(O)C#C + [H] (hydrogen atom)	466
C-C	[C]#C + C=CCC(O)[CH]O	498
C-H	[C]#CC(O)C(O)CC=C + [H] (hydrogen atom)	557

C#CC(O)C(O)CCCl:

bond	radicals formed	enthalpy of homolysis (kJ/mol)
C-C	C#C[CH]O + O[CH]CCCl	309
C-O	C#C[CH]C(O)CCCl + [OH] (hydroxyl radical)	354
C-H	C#C[C](O)C(O)CCCl + [H] (hydrogen atom)	357
C-Cl	C#CC(O)C(O)C[CH2] + [Cl] (chlorine atom)	358
C-C	C#CC(O)[CH]O + [CH2]CCl	367
C-C	C#CC(O)C([CH2])O + [CH2]Cl	377
C-H	C#CC(O)[C](O)CCCl + [H] (hydrogen atom)	400
C-H	C#CC(O)C(O)C[CH]Cl + [H] (hydrogen atom)	411
C-O	C#CC(O)[CH]CCCl + [OH] (hydroxyl radical)	415
C-H	C#CC(O)C(O)[CH]CCl + [H] (hydrogen atom)	419
O-H	C#CC(O)C([O])CCCl + [H] (hydrogen atom)	449
O-H	C#CC([O])C(O)CCCl + [H] (hydrogen atom)	450
C-C	[C]#C + O[CH]C(O)CCCl	500
C-H	[C]#CC(O)C(O)CCCl + [H] (hydrogen atom)	555

C#CCC(O)C(O)CC:

bond	radicals formed	enthalpy of homolysis (kJ/mol)
C-C	C#C[CH2] + CCC(O)[CH]O	319
C-C	C#CC[CH]O + CC[CH]O	361
C-C	C#CCC(O)[CH]O + [CH2]C (ethyl radical)	361
C-C	C#CCC(O)C([CH2])O + [CH3] (methyl radical)	380
C-H	C#C[CH]C(O)C(O)CC + [H] (hydrogen atom)	382
C-H	C#CCC(O)[C](O)CC + [H] (hydrogen atom)	396
C-H	C#CC[C](O)C(O)CC + [H] (hydrogen atom)	398
C-O	C#CCC(O)[CH]CC + [OH] (hydroxyl radical)	410
C-O	C#CC[CH]C(O)CC + [OH] (hydroxyl radical)	413
C-H	C#CCC(O)C(O)[CH]C + [H] (hydrogen atom)	418
C-H	C#CCC(O)C(O)C[CH2] + [H] (hydrogen atom)	424
O-H	C#CCC(O)C([O])CC + [H] (hydrogen atom)	448
O-H	C#CCC([O])C(O)CC + [H] (hydrogen atom)	451
C-C	[C]#C + [CH2]C(O)C(O)CC	530
C-H	[C]#CCC(O)C(O)CC + [H] (hydrogen atom)	557

C#CCC(O)C(O)c1ccc(F)cc1:

bond	radicals formed	enthalpy of homolysis (kJ/mol)
C-C	C#CC[CH]O + O[CH]c1ccc(F)cc1	316
C-C	C#C[CH2] + O[CH]C(O)c1ccc(F)cc1	328
C-H	C#CCC(O)[C](O)c1ccc(F)cc1 + [H] (hydrogen atom)	353
C-O	C#CCC(O)[CH]c1ccc(F)cc1 + [OH] (hydroxyl radical)	367
C-H	C#C[CH]C(O)C(O)c1ccc(F)cc1 + [H] (hydrogen atom)	379
C-H	C#CC[C](O)C(O)c1ccc(F)cc1 + [H] (hydrogen atom)	401
C-O	C#CC[CH]C(O)c1ccc(F)cc1 + [OH] (hydroxyl radical)	417
C-C	C#CCC(O)[CH]O + Fc1cc[c]cc1	422
O-H	C#CCC([O])C(O)c1ccc(F)cc1 + [H] (hydrogen atom)	451
O-H	C#CCC(O)C([O])c1ccc(F)cc1 + [H] (hydrogen atom)	457
C-H	C#CCC(O)C(O)c1[c]cc(F)cc1 + [H] (hydrogen atom)	471
C-H	C#CCC(O)C(O)c1c[c]c(F)cc1 + [H] (hydrogen atom)	482
C-F	C#CCC(O)C(O)c1cc[c]cc1 + [F] (fluorine atom)	530
C-C	[C]#C + [CH2]C(O)C(O)c1ccc(F)cc1	531
C-H	[C]#CCC(O)C(O)c1ccc(F)cc1 + [H] (hydrogen atom)	557